Proton affinities (calculated, isolated molecules, 298.15 K, ±0.6 kcal/mol)

**Nc1cccc(C(=O)NCC2CC2)c1**

ion formed: atom; proton affinity (kcal/mol)
Nc1cccc(C(=[OH+])NCC2CC2)c1: O; 223.7
[NH3+]c1cccc(C(=O)NCC2CC2)c1: N; 211.0

**Nc1cccc(C(=O)NCCO)c1**

Nc1cccc(C(=[OH+])NCCO)c1: O; 223.1
[NH3+]c1cccc(C(=O)NCCO)c1: N; 210.4

**Nc1cccc(C(=O)NCF)c1**

Nc1cccc(C(=[OH+])NCF)c1: O; 212.5
[NH3+]c1cccc(C(=O)NCF)c1: N; 206.9

**Nc1cccc(C(=O)NC[N+](=O)[O-])c1**

Nc1cccc(C(=[OH+])NC[N+](=O)[O-])c1: O; 208.1
[NH3+]c1cccc(C(=O)NC[N+](=O)[O-])c1: N; 205.3